Bonds broken and formed, computed (isolated molecules, 298.15 K, bond dissociation enthalpies in kcal/mol, ±0.6 kcal/mol):

CC(=O)c1ccnc(C#N)c1 + CCl (chloromethane) -> CC#N (acetonitrile) + CC(=O)c1ccnc(Cl)c1; broken C-C in CC(=O)c1ccnc(C#N)c1 125.6, C-Cl in CCl (chloromethane) 83.6; formed C-C in CC#N (acetonitrile) 122.3, C-Cl in CC(=O)c1ccnc(Cl)c1 92.7; ΔH 209.2 - 215.0 = -5.8 kcal/mol